Calculated torsional profiles (isolated molecules, the rest relaxed at each angle, atoms numbered as in the SMILES, hydrogens last, machine-learned potential, ±0.004 eV)

**c1coc(C2=NCCO2)c1**

O3-C4-C5-N6 angle (degrees)	torsional energy (eV)
-120	0.153
-60	0.182
0	0.000
60	0.182
120	0.153
180	0.012

**O=C(F)Cc1ccc(Cl)cc1**

C2-C4-C5-C6 angle (degrees)	torsional energy (eV)
-120	0.008
-60	0.008
0	0.061
60	0.008
120	0.008
180	0.060

**CO/C=C/C=N**

C3-C4-C5-N6 angle (degrees)	torsional energy (eV)
-120	0.283
-60	0.221
0	0.076
60	0.221
120	0.283
180	0.000

**[C-]#[N+]CC(=O)O**

N2-C3-C4-O5 angle (degrees)	torsional energy (eV)
-120	0.053
-60	0.082
0	0.000
60	0.082
120	0.053
180	0.020

**C[C@@](N)(C#N)C1CCC1**

C1-C2-C6-C7 angle (degrees)	torsional energy (eV)
-120	0.233
-60	0.084
0	0.264
60	0.043
120	0.247
180	0.000